# Calculated bond strengths (isolated molecules, 298.15 K, some bonds left out, ±2 kJ/mol)

## N#CC=CCC(F)(F)F

bond: radicals formed | bond dissociation enthalpy (kJ/mol)
C-C: [CH2]C=CC#N + F[C](F)F | 345.3
C-H: N#CC=C[CH]C(F)(F)F + [H] | 361.4
C-C: [CH]=CC#N + [CH2]C(F)(F)F | 442.9
C-H: N#C[C]=CCC(F)(F)F + [H] | 452.0
C-H: N#CC=[C]CC(F)(F)F + [H] | 468.4
C-F: N#CC=CC[C](F)F + [F] | 533.3
C-C: [C]#N + [CH]=CCC(F)(F)F | 552.3

## NC1CCN(O)C1

N-O: NC1CC[N]C1 + [OH] | 249.2
O-H: NC1CCN([O])C1 + [H] | 306.5
C-N: [NH2] + ON1C[CH]CC1 | 354.8
C-H: N[C]1CCN(O)C1 + [H] | 385.1
C-H: NC1[CH]N(O)CC1 + [H] | 389.3
C-H: NC1C[CH]N(O)C1 + [H] | 391.6
C-H: NC1[CH]CN(O)C1 + [H] | 409.9
N-H: [NH]C1CCN(O)C1 + [H] | 418.0

## CC(CSc1cnc(C#N)nn1)Oc1snc([N+](=O)[O-])c1C#N

C-O: C[CH]CSc1cnc(C#N)nn1 + N#Cc1c([N+](=O)[O-])nsc1[O] | 278.8
C-S: [CH2]C(C)Oc1snc([N+](=O)[O-])c1C#N + N#Cc1ncc([S])nn1 | 327.4
C-C: C[CH]Oc1snc([N+](=O)[O-])c1C#N + [CH2]Sc1cnc(C#N)nn1 | 354.3
C-S: CC(C[S])Oc1snc([N+](=O)[O-])c1C#N + N#Cc1nc[c]nn1 | 379.8
C-C: [CH3] + N#Cc1ncc(SC[CH]Oc2snc([N+](=O)[O-])c2C#N)nn1 | 383.3
C-H: C[C](CSc1cnc(C#N)nn1)Oc1snc([N+](=O)[O-])c1C#N + [H] | 401.4
C-H: CC([CH]Sc1cnc(C#N)nn1)Oc1snc([N+](=O)[O-])c1C#N + [H] | 405.9
C-H: [CH2]C(CSc1cnc(C#N)nn1)Oc1snc([N+](=O)[O-])c1C#N + [H] | 433.6
C-H: CC(CSc1[c]nc(C#N)nn1)Oc1snc([N+](=O)[O-])c1C#N + [H] | 444.8
C-O: CC([O])CSc1cnc(C#N)nn1 + N#Cc1[c]snc1[N+](=O)[O-] | 456.0
C-C: CC(CSc1cn[c]nn1)Oc1snc([N+](=O)[O-])c1C#N + [C]#N | 524.9
C-C: CC(CSc1cnc(C#N)nn1)Oc1[c]c([N+](=O)[O-])ns1 + [C]#N | 564.5

## C#CCC(=O)CN(C)C

C-C: C#C[CH2] + CN(C)C[C]=O | 293.6
C-N: C#CCC([CH2])=O + C[N]C | 304.0
C-C: C#CC[C]=O + [CH2]N(C)C | 318.6
C-H: C#CCC(=O)[CH]N(C)C + [H] | 320.0
C-N: C#CCC(=O)C[N]C + [CH3] | 331.6
C-H: C#C[CH]C(=O)CN(C)C + [H] | 354.8
C-H: C#CCC(=O)CN([CH2])C + [H] | 390.1
C-C: [C]#C + [CH2]C(=O)CN(C)C | 491.5
C-H: [C]#CCC(=O)CN(C)C + [H] | 558.6

## CC(=O)c1cccc(C=CCBr)c1

C-Br: [CH2]C=Cc1cccc(C(C)=O)c1 + [Br] | 218.1
C-H: CC(=O)c1cccc(C=C[CH]Br)c1 + [H] | 344.9
C-C: [CH3] + O=[C]c1cccc(C=CCBr)c1 | 356.4
C-H: [CH2]C(=O)c1cccc(C=CCBr)c1 + [H] | 404.8
C-C: C[C]=O + BrCC=Cc1c[c]ccc1 | 409.1
C-C: [CH]=Cc1cccc(C(C)=O)c1 + [CH2]Br | 427.8
C-H: CC(=O)c1cccc([C]=CCBr)c1 + [H] | 438.2
C-H: CC(=O)c1cccc(C=[C]CBr)c1 + [H] | 448.7
C-H: CC(=O)c1[c]c(C=CCBr)ccc1 + [H] | 465.9
C-H: CC(=O)c1[c]ccc(C=CCBr)c1 + [H] | 469.7
C-H: CC(=O)c1cc[c]c(C=CCBr)c1 + [H] | 469.9
C-H: CC(=O)c1c[c]cc(C=CCBr)c1 + [H] | 472.4
C-C: CC(=O)c1c[c]ccc1 + [CH]=CCBr | 491.7

## C#Cc1cccc(C(=C)C)c1

C-H: C#Cc1cccc(C([CH2])=C)c1 + [H] | 369.3
C-C: C#Cc1cccc([C]=C)c1 + [CH3] | 392.6
C-H: [CH]=C(C)c1cccc(C#C)c1 + [H] | 466.7
C-H: C#Cc1cc[c]c(C(=C)C)c1 + [H] | 468.4
C-H: C#Cc1c[c]cc(C(=C)C)c1 + [H] | 471.8
C-C: C#Cc1c[c]ccc1 + C=[C]C | 472.2
C-H: C#Cc1[c]c(C(=C)C)ccc1 + [H] | 472.9
C-H: C#Cc1[c]ccc(C(=C)C)c1 + [H] | 478.1
C-H: [C]#Cc1cccc(C(=C)C)c1 + [H] | 546.3
C-C: [C]#C + C=C(C)c1c[c]ccc1 | 584.1

## CC(=O)NCC(C)(C)c1cnccc1[Si](C)(C)C

C-C: [CH2]NC(C)=O + C[C](C)c1cnccc1[Si](C)(C)C | 296.3
C-C: C[C](CNC(C)=O)c1cnccc1[Si](C)(C)C + [CH3] | 324.8
C-Si: CC(=O)NCC(C)(C)c1cnccc1[Si](C)C + [CH3] | 368.1
C-C: [CH3] + CC(C)(CN[C]=O)c1cnccc1[Si](C)(C)C | 375.6
C-H: CC(=O)N[CH]C(C)(C)c1cnccc1[Si](C)(C)C + [H] | 383.4
C-C: C[C](C)CNC(C)=O + C[Si](C)(C)c1[c]cncc1 | 384.4
C-Si: CC(=O)NCC(C)(C)c1[c]ccnc1 + C[Si](C)C | 394.6
C-N: CC([NH])=O + [CH2]C(C)(C)c1cnccc1[Si](C)(C)C | 404.4
C-H: [CH2]C(=O)NCC(C)(C)c1cnccc1[Si](C)(C)C + [H] | 413.0
C-N: C[C]=O + CC(C)(C[NH])c1cnccc1[Si](C)(C)C | 414.5
C-H: [CH2][Si](C)(C)c1ccncc1C(C)(C)CNC(C)=O + [H] | 416.7
C-H: [CH2]C(C)(CNC(C)=O)c1cnccc1[Si](C)(C)C + [H] | 426.6
C-H: CC(=O)NCC(C)(C)c1[c]nccc1[Si](C)(C)C + [H] | 434.2
C-H: CC(=O)NCC(C)(C)c1cn[c]cc1[Si](C)(C)C + [H] | 448.1
N-H: CC(=O)[N]CC(C)(C)c1cnccc1[Si](C)(C)C + [H] | 449.0
C-H: CC(=O)NCC(C)(C)c1cnc[c]c1[Si](C)(C)C + [H] | 456.8

## C(=CC1CC1)Cc1ccccc1

C-H: [CH](C=CC1CC1)c1ccccc1 + [H] | 326.6
C-C: [CH2]C=CC1CC1 + [c]1ccccc1 | 364.3
C-C: [CH]=CC1CC1 + [CH2]c1ccccc1 | 373.0
C-H: C(=C[C]1CC1)Cc1ccccc1 + [H] | 401.4
C-H: [C](=CCc1ccccc1)C1CC1 + [H] | 452.2
C-H: [CH]1CC1C=CCc1ccccc1 + [H] | 453.7
C-H: [C](=CC1CC1)Cc1ccccc1 + [H] | 457.5
C-C: [CH]=CCc1ccccc1 + [CH]1CC1 | 466.0
C-H: [c]1cccc(CC=CC2CC2)c1 + [H] | 469.7
C-H: [c]1ccccc1CC=CC1CC1 + [H] | 471.1
C-H: [c]1ccc(CC=CC2CC2)cc1 + [H] | 472.1